Enthalpies of isomers, calculated (isolated molecules, 298.15 K)

**C12H15N (±0.2 kcal/mol)**

| isomer | enthalpy above the lowest of these (kcal/mol) |
| --- | --- |
| Cc1ccc(C/N=C/C2CC2)cc1 | 0.0 |
| Cc1ccc(C/N=C\C2CC2)cc1 | 3.0 |

**C10H10F3N4O3P (±0.3 kcal/mol)**

| isomer | enthalpy above the lowest of these (kcal/mol) |
| --- | --- |
| C[P@@](C[C@@H](O)c1nnco1)c1cc(OC(F)(F)F)cnn1 | 0.0 |
| C[P@@](C[C@H](O)c1nnco1)c1cc(OC(F)(F)F)cnn1 | 1.2 |

**C6H10F2NOP (±0.2 kcal/mol)**

| isomer | enthalpy above the lowest of these (kcal/mol) |
| --- | --- |
| CP(C)/C=N/C(=O)CC(F)F | 0.0 |
| CP(C)/C=N\C(=O)CC(F)F | 1.6 |

**C6H12Si (±0.17 kcal/mol)**

| isomer | enthalpy above the lowest of these (kcal/mol) |
| --- | --- |
| C/C([SiH3])=C\C1CC1 | 0.0 |
| C/C([SiH3])=C/C1CC1 | 0.3 |

**C11H13FN2O3 (±0.3 kcal/mol)**

| isomer | enthalpy above the lowest of these (kcal/mol) |
| --- | --- |
| CC(=O)N/C(=N\O)c1c(C)cc(F)cc1CO | 0.0 |
| CC(=O)N/C(=N/O)c1c(C)cc(F)cc1CO | 2.7 |

**C5H12NO4P (±0.5 kcal/mol)**

| isomer | enthalpy above the lowest of these (kcal/mol) |
| --- | --- |
| CNC(=O)CP(=O)(OC)OC | 0.0 |
| CP(C)C[C@@H](O)[C@H](O)[N+](=O)[O-] | 124.6 |

**C17H14O (±0.8 kcal/mol)**

| isomer | enthalpy above the lowest of these (kcal/mol) |
| --- | --- |
| Oc1ccc2cccc(Cc3ccccc3)c2c1 | 0.0 |
| Oc1cccc2ccc(Cc3ccccc3)cc12 | 0.3 |
| OCc1cccc2ccc(-c3ccccc3)cc12 | 3.1 |
| OCc1ccc2cccc(-c3ccccc3)c2c1 | 4.3 |
| COc1cccc2ccc(-c3ccccc3)cc12 | 8.9 |
| COc1ccc2cccc(-c3ccccc3)c2c1 | 9.7 |
| 1-(4-methoxyphenyl)naphthalene, COc1ccc(-c2cccc3ccccc23)cc1 | 11.0 |
| c1ccc(C(c2ccccc2)c2ccco2)cc1 | 23.6 |
| C#Cc1cccc(C(=O)CCc2ccccc2)c1 | 46.3 |
| C#CCC(=O)c1cccc(Cc2ccccc2)c1 | 49.0 |
| C#Cc1cccc(/C=C/c2ccc(OC)cc2)c1 | 65.4 |
| C#C/C=C/c1cccc(-c2ccc(OC)cc2)c1 | 65.6 |

**C12H22BrNO2S (±0.7 kcal/mol)**

| isomer | enthalpy above the lowest of these (kcal/mol) |
| --- | --- |
| CC[C@@H]1C[C@@](CC)(C(N)=O)S[C@H](CCO)[C@@H]1Br | 0.0 |
| CC[C@@]1(Br)C[C@](CCO)(SC)C[C@@H](C=O)CN1 | 32.8 |